Calculated bond strengths (gas phase, 298.15 K, ±0.5 kcal/mol)

Oc1ccc2nc(S)[nH]c2c1:

{"bond": "C-O", "radicals_formed": "[OH] + Sc1nc2cc[c]cc2[nH]1", "bond_dissociation_enthalpy_kcal_per_mol": 111.0}
{"bond": "C-S", "radicals_formed": "Oc1ccc2n[c][nH]c2c1 + [SH]", "bond_dissociation_enthalpy_kcal_per_mol": 91.7}
{"bond": "O-H", "radicals_formed": "[O]c1ccc2nc(S)[nH]c2c1 + [H]", "bond_dissociation_enthalpy_kcal_per_mol": 83.3}
{"bond": "C-H", "radicals_formed": "Oc1[c]cc2nc(S)[nH]c2c1 + [H]", "bond_dissociation_enthalpy_kcal_per_mol": 113.6}
{"bond": "C-H", "radicals_formed": "Oc1c[c]c2nc(S)[nH]c2c1 + [H]", "bond_dissociation_enthalpy_kcal_per_mol": 114.7}
{"bond": "S-H", "radicals_formed": "Oc1ccc2nc([S])[nH]c2c1 + [H]", "bond_dissociation_enthalpy_kcal_per_mol": 77.1}
{"bond": "N-H", "radicals_formed": "Oc1ccc2c(c1)[N]C(S)=N2 + [H]", "bond_dissociation_enthalpy_kcal_per_mol": 89.4}
{"bond": "C-H", "radicals_formed": "Oc1[c]c2[nH]c(S)nc2cc1 + [H]", "bond_dissociation_enthalpy_kcal_per_mol": 114.8}

Oc1ccc2nc[nH]c2c1:

{"bond": "C-O", "radicals_formed": "[OH] + [c]1ccc2nc[nH]c2c1", "bond_dissociation_enthalpy_kcal_per_mol": 111.0}
{"bond": "O-H", "radicals_formed": "[O]c1ccc2nc[nH]c2c1 + [H]", "bond_dissociation_enthalpy_kcal_per_mol": 84.1}
{"bond": "C-H", "radicals_formed": "Oc1[c]cc2nc[nH]c2c1 + [H]", "bond_dissociation_enthalpy_kcal_per_mol": 113.5}
{"bond": "C-H", "radicals_formed": "Oc1c[c]c2nc[nH]c2c1 + [H]", "bond_dissociation_enthalpy_kcal_per_mol": 114.6}
{"bond": "C-H", "radicals_formed": "Oc1ccc2n[c][nH]c2c1 + [H]", "bond_dissociation_enthalpy_kcal_per_mol": 115.8}
{"bond": "N-H", "radicals_formed": "Oc1ccc2c(c1)[N]C=N2 + [H]", "bond_dissociation_enthalpy_kcal_per_mol": 95.2}
{"bond": "C-H", "radicals_formed": "Oc1[c]c2[nH]cnc2cc1 + [H]", "bond_dissociation_enthalpy_kcal_per_mol": 114.6}

Oc1nc2ccc(C(F)(F)F)cc2[nH]1:

{"bond": "C-O", "radicals_formed": "[OH] + FC(F)(F)c1ccc2n[c][nH]c2c1", "bond_dissociation_enthalpy_kcal_per_mol": 121.3}
{"bond": "C-C", "radicals_formed": "Oc1nc2cc[c]cc2[nH]1 + F[C](F)F", "bond_dissociation_enthalpy_kcal_per_mol": 111.7}
{"bond": "C-F", "radicals_formed": "Oc1nc2ccc([C](F)F)cc2[nH]1 + [F]", "bond_dissociation_enthalpy_kcal_per_mol": 119.9}
{"bond": "O-H", "radicals_formed": "[O]c1nc2ccc(C(F)(F)F)cc2[nH]1 + [H]", "bond_dissociation_enthalpy_kcal_per_mol": 83.7}
{"bond": "C-H", "radicals_formed": "Oc1nc2[c]cc(C(F)(F)F)cc2[nH]1 + [H]", "bond_dissociation_enthalpy_kcal_per_mol": 115.1}
{"bond": "C-H", "radicals_formed": "Oc1nc2c[c]c(C(F)(F)F)cc2[nH]1 + [H]", "bond_dissociation_enthalpy_kcal_per_mol": 114.4}
{"bond": "C-H", "radicals_formed": "Oc1nc2ccc(C(F)(F)F)[c]c2[nH]1 + [H]", "bond_dissociation_enthalpy_kcal_per_mol": 115.1}
{"bond": "N-H", "radicals_formed": "OC1=Nc2ccc(C(F)(F)F)cc2[N]1 + [H]", "bond_dissociation_enthalpy_kcal_per_mol": 96.2}

Oc1nc2ccc(C3CC3)cc2[nH]1:

{"bond": "C-O", "radicals_formed": "[OH] + [c]1nc2ccc(C3CC3)cc2[nH]1", "bond_dissociation_enthalpy_kcal_per_mol": 120.4}
{"bond": "C-C", "radicals_formed": "Oc1nc2cc[c]cc2[nH]1 + [CH]1CC1", "bond_dissociation_enthalpy_kcal_per_mol": 112.4}
{"bond": "O-H", "radicals_formed": "[O]c1nc2ccc(C3CC3)cc2[nH]1 + [H]", "bond_dissociation_enthalpy_kcal_per_mol": 79.0}
{"bond": "C-H", "radicals_formed": "Oc1nc2[c]cc(C3CC3)cc2[nH]1 + [H]", "bond_dissociation_enthalpy_kcal_per_mol": 114.2}
{"bond": "C-H", "radicals_formed": "Oc1nc2c[c]c(C3CC3)cc2[nH]1 + [H]", "bond_dissociation_enthalpy_kcal_per_mol": 112.3}
{"bond": "C-H", "radicals_formed": "Oc1nc2ccc([C]3CC3)cc2[nH]1 + [H]", "bond_dissociation_enthalpy_kcal_per_mol": 97.0}
{"bond": "C-H", "radicals_formed": "Oc1nc2ccc(C3[CH]C3)cc2[nH]1 + [H]", "bond_dissociation_enthalpy_kcal_per_mol": 108.0}
{"bond": "C-H", "radicals_formed": "Oc1nc2ccc(C3CC3)[c]c2[nH]1 + [H]", "bond_dissociation_enthalpy_kcal_per_mol": 113.2}
{"bond": "N-H", "radicals_formed": "OC1=Nc2ccc(C3CC3)cc2[N]1 + [H]", "bond_dissociation_enthalpy_kcal_per_mol": 91.8}